Molecules relaxed and distorted, calculated positions (Å). Atoms in the order of the SMILES, hydrogens last

# O=C(S)CCC(=O)c1ccncc1

Relaxed:
22
positions
O -1.638 1.193 2.308
C -0.744 0.713 2.954
S -0.160 1.416 4.483
C -0.036 -0.571 2.580
C -0.214 -0.888 1.110
C 0.521 0.106 0.238
O 1.224 0.967 0.724
C 0.376 -0.004 -1.248
C 1.043 0.908 -2.061
C 0.906 0.800 -3.437
N 0.166 -0.138 -4.039
C -0.468 -1.007 -3.250
C -0.399 -0.984 -1.862
H -1.070 2.396 4.481
H 1.018 -0.488 2.844
H -0.468 -1.363 3.195
H 0.157 -1.889 0.883
H -1.272 -0.870 0.845
H 1.650 1.681 -1.613
H 1.412 1.496 -4.093
H -1.062 -1.758 -3.753
H -0.943 -1.719 -1.288

11.891 eV higher:
22
positions
O -1.578 1.230 2.356
C -0.826 0.675 3.186
S -0.155 1.567 4.385
C -0.137 -0.754 2.538
C -0.377 -0.810 1.230
C 0.410 0.127 0.261
O 1.369 0.940 0.806
C 0.323 -0.136 -1.210
C 1.238 0.868 -2.055
C 0.864 0.701 -3.383
N 0.058 -0.136 -3.799
C -0.340 -0.951 -3.223
C -0.437 -1.082 -1.944
H -1.188 2.330 4.714
H 0.983 -0.491 2.989
H -0.505 -1.390 3.260
H 0.490 -1.785 0.831
H -1.169 -0.849 0.986
H 1.887 1.683 -1.568
H 1.122 1.477 -4.070
H -0.993 -2.023 -3.887
H -0.788 -1.698 -1.228

# CS(=O)(=O)NC(=S)Nc1cccs1

Relaxed:
21
positions
C 1.693 -2.265 1.261
S 2.178 -0.621 1.665
O 1.091 -0.007 2.364
O 3.490 -0.644 2.211
N 2.317 0.147 0.209
C 1.271 0.342 -0.716
S 1.584 0.222 -2.329
N 0.098 0.644 -0.144
C -1.139 0.857 -0.752
C -2.277 1.102 -0.026
C -3.409 1.294 -0.855
C -3.102 1.191 -2.180
S -1.438 0.863 -2.451
H 2.483 -2.726 0.676
H 0.761 -2.227 0.703
H 1.551 -2.791 2.202
H 3.201 -0.027 -0.248
H 0.096 0.715 0.868
H -2.288 1.140 1.054
H -4.400 1.499 -0.483
H -3.761 1.289 -3.026

0.547 eV higher:
21
positions
C 1.693 -2.265 1.261
S 2.178 -0.621 1.665
O 1.178 -0.055 2.308
O 3.490 -0.644 2.211
N 2.317 0.147 0.209
C 1.271 0.342 -0.716
S 1.584 0.222 -2.329
N 0.098 0.644 -0.144
C -1.139 0.857 -0.752
C -2.277 1.102 -0.026
C -3.409 1.294 -0.855
C -3.102 1.191 -2.180
S -1.438 0.863 -2.451
H 2.483 -2.726 0.676
H 0.761 -2.227 0.703
H 1.551 -2.791 2.202
H 3.201 -0.027 -0.248
H 0.096 0.715 0.868
H -2.288 1.140 1.054
H -4.400 1.499 -0.483
H -3.761 1.289 -3.026

# C=Cc1cc(COC)n[nH]1

Relaxed:
20
positions
C -1.686 3.457 -0.290
C -1.697 2.254 0.293
C -0.611 1.290 0.267
C -0.502 0.057 0.881
C 0.765 -0.435 0.504
C 1.396 -1.740 0.863
O 0.624 -2.851 0.452
C 0.575 -2.967 -0.955
N 1.396 0.423 -0.293
N 0.549 1.460 -0.415
H -0.831 3.827 -0.841
H -2.542 4.111 -0.223
H -2.572 1.936 0.843
H -1.235 -0.420 1.507
H 2.396 -1.774 0.419
H 1.489 -1.834 1.944
H 0.103 -2.096 -1.414
H -0.011 -3.855 -1.180
H 1.580 -3.079 -1.372
H 0.814 2.236 -0.992

1.089 eV higher:
20
positions
C -1.630 3.451 -0.287
C -1.734 2.251 0.272
C -0.615 1.319 0.187
C -0.531 0.031 0.910
C 0.826 -0.458 0.468
C 1.365 -1.781 0.859
O 0.717 -2.969 0.497
C 0.607 -3.016 -0.897
N 1.400 0.402 -0.293
N 0.583 1.441 -0.427
H -0.836 3.816 -0.916
H -2.572 4.138 -0.277
H -2.530 1.903 0.828
H -1.221 -0.443 1.497
H 2.382 -1.830 0.377
H 1.489 -1.790 1.943
H 0.161 -2.134 -1.385
H -0.060 -3.862 -1.204
H 1.587 -3.074 -1.450
H 0.867 2.258 -0.923

# C[C@H](C(=O)O)[C@H]1CO1

2.205 eV higher:
16
positions
C 0.139 1.743 -0.167
C 0.193 0.334 -0.299
C -1.120 -0.140 -0.946
O -2.076 -0.884 -0.617
O -1.274 0.172 -2.278
C 0.156 -0.455 1.016
C 1.083 -1.674 1.346
O 1.576 -0.430 1.524
H 1.163 2.168 0.241
H -0.693 2.239 0.460
H 0.077 2.121 -1.197
H 0.797 -0.075 -0.954
H -2.079 -0.329 -2.555
H -0.496 -0.144 1.722
H 0.878 -2.375 2.128
H 1.586 -2.081 0.464

Relaxed:
16
positions
C 0.151 1.738 -0.162
C 0.126 0.214 -0.301
C -1.146 -0.230 -0.974
O -2.048 -0.827 -0.447
O -1.182 0.144 -2.269
C 0.255 -0.444 1.044
C 1.051 -1.651 1.230
O 1.562 -0.368 1.615
H 1.063 2.033 0.353
H -0.702 2.082 0.422
H 0.122 2.221 -1.136
H 0.964 -0.096 -0.928
H -2.033 -0.154 -2.614
H -0.551 -0.249 1.741
H 0.827 -2.318 2.052
H 1.542 -2.096 0.374

# Fc1ccc(/C=C\C=C/Br)cc1

Relaxed:
20
positions
F -1.604 -3.920 1.056
C -0.914 -2.853 0.624
C -0.806 -1.748 1.447
C -0.092 -0.647 0.992
C 0.504 -0.645 -0.273
C 1.273 0.500 -0.780
C 0.975 1.806 -0.641
C -0.236 2.335 -0.051
C -0.492 3.622 0.204
Br 0.730 5.021 -0.097
C 0.395 -1.797 -1.061
C -0.322 -2.903 -0.626
H -1.262 -1.761 2.426
H 0.030 0.210 1.638
H 2.169 0.251 -1.337
H 1.671 2.531 -1.045
H -1.038 1.642 0.179
H -1.430 3.967 0.609
H 0.869 -1.820 -2.033
H -0.421 -3.791 -1.231

1.043 eV higher:
20
positions
F -1.604 -3.920 1.056
C -0.998 -2.981 0.676
C -0.806 -1.748 1.447
C -0.092 -0.647 0.992
C 0.504 -0.645 -0.273
C 1.273 0.500 -0.780
C 0.975 1.806 -0.641
C -0.236 2.335 -0.051
C -0.492 3.622 0.204
Br 0.730 5.021 -0.097
C 0.395 -1.797 -1.061
C -0.322 -2.903 -0.626
H -1.262 -1.761 2.426
H 0.030 0.210 1.638
H 2.169 0.251 -1.337
H 1.671 2.531 -1.045
H -1.038 1.642 0.179
H -1.430 3.967 0.609
H 0.869 -1.820 -2.033
H -0.421 -3.791 -1.231

# C#CC/C=C/C=C\C(C)=O

Relaxed:
20
positions
C -0.183 3.670 -0.677
C -0.934 3.139 0.100
C -1.831 2.468 1.037
C -1.592 0.993 1.173
C -0.655 0.295 0.513
C -0.512 -1.131 0.725
C 0.369 -1.965 0.137
C 1.392 -1.594 -0.870
C 2.249 -2.734 -1.362
O 1.550 -0.462 -1.285
H 0.481 4.134 -1.362
H -2.866 2.635 0.729
H -1.737 2.937 2.021
H -2.247 0.480 1.869
H 0.007 0.782 -0.186
H -1.198 -1.569 1.444
H 0.342 -3.012 0.413
H 1.621 -3.519 -1.786
H 2.948 -2.373 -2.109
H 2.795 -3.174 -0.526

0.600 eV higher:
20
positions
C -0.106 3.653 -0.684
C -0.907 3.151 0.058
C -1.853 2.465 1.046
C -1.548 0.964 1.179
C -0.682 0.301 0.493
C -0.478 -1.112 0.732
C 0.388 -1.959 0.143
C 1.425 -1.567 -0.865
C 2.262 -2.737 -1.378
O 1.555 -0.499 -1.265
H 0.479 4.161 -1.357
H -2.847 2.617 0.716
H -1.725 2.945 2.047
H -2.240 0.528 1.855
H -0.025 0.765 -0.233
H -1.186 -1.566 1.440
H 0.339 -3.027 0.393
H 1.615 -3.531 -1.761
H 2.898 -2.363 -2.089
H 2.815 -3.167 -0.550